Distorted molecules: calculated positions (bohr) and forces (hartree/bohr, ±0.00018); atoms in the order of the SMILES, hydrogens last

Fc1ccc(-c2ccc([SiH3])cc2)cc1

Energy above the relaxed shape: 0.0204 hartree

{"atoms": ["F", "C", "C", "C", "C", "C", "C", "C", "C", "Si", "C", "C", "C", "C", "H", "H", "H", "H", "H", "H", "H", "H", "H", "H", "H"],
 "positions": [[0.519, -2.725, 10.164], [0.466, -2.13, 7.756], [1.872, -3.435, 6.106], [1.725, -2.646, 3.443], [0.165, -0.754, 2.634], [0.064, -0.014, 0.027], [2.18, 0.014, -1.513], [2.053, 0.701, -4.049], [-0.304, 1.379, -5.169], [-0.415, 2.375, -8.547], [-2.496, 1.428, -3.626], [-2.232, 0.632, -1.1], [-1.317, 0.548, 4.529], [-1.075, -0.092, 7.04], [3.061, -4.935, 6.592], [2.824, -3.796, 2.04], [3.953, -0.432, -0.698], [3.749, 0.665, -5.183], [1.767, 1.296, -9.822], [-0.359, 5.13, -8.748], [-2.757, 1.418, -9.79], [-4.188, 1.861, -4.462], [-4.034, 0.625, 0.021], [-2.473, 2.122, 3.88], [-2.239, 0.963, 8.396]],
 "forces": [[0.0007, -0.0065, 0.027], [-0.0164, 0.0237, -0.0004], [-0.0029, 0.0231, -0.0741], [0.0208, -0.041, 0.025], [-0.0124, 0.0113, 0.0404], [-0.0176, 0.006, -0.0296], [0.0007, 0.0058, -0.0114], [-0.0247, 0.0006, -0.0022], [0.0073, 0.0025, 0.0101], [-0.0091, -0.0062, 0.0033], [0.0747, -0.0273, 0.0207], [-0.0429, 0.0157, 0.001], [0.0199, -0.0087, -0.0207], [-0.0185, 0.0088, -0.003], [0.0134, -0.019, 0.01], [-0.0112, 0.015, 0.016], [0.0158, -0.0041, 0.0053], [0.0011, 0.0007, -0.0008], [0.0068, -0.0018, -0.0046], [0.0001, 0.0053, -0.0015], [0.0035, 0.0024, 0.0029], [-0.0429, 0.0106, -0.0118], [0.0224, -0.0031, -0.0074], [0.0008, -0.0041, 0.007], [0.0106, -0.0096, -0.0011]]}

C=C[C@H](C=O)C[C@@H](C=C)C(C)=O

Energy above the relaxed shape: 0.0109 hartree

{"atoms": ["C", "C", "C", "C", "O", "C", "C", "C", "C", "C", "C", "O", "H", "H", "H", "H", "H", "H", "H", "H", "H", "H", "H", "H", "H", "H"],
 "positions": [[-1.423, 2.705, -4.544], [-2.608, 1.813, -2.534], [-2.703, -0.946, -1.802], [-5.324, -1.991, -2.278], [-6.649, -2.85, -0.687], [-1.838, -1.362, 0.892], [0.724, -0.173, 1.54], [1.443, -0.768, 4.19], [2.02, 0.899, 5.98], [2.781, -1.208, -0.182], [5.087, 0.538, -0.52], [2.686, -3.298, -1.205], [-1.406, 4.671, -5.072], [-0.294, 1.503, -5.775], [-3.767, 3.176, -1.373], [-1.402, -1.97, -3.102], [-5.949, -1.831, -4.311], [-3.274, -0.602, 2.194], [-1.803, -3.346, 1.148], [0.644, 1.849, 1.368], [1.437, -2.837, 4.671], [1.98, 2.895, 5.459], [2.504, 0.342, 7.921], [4.515, 2.107, -1.625], [5.689, 1.151, 1.248], [6.592, -0.517, -1.516]],
 "forces": [[0.0149, 0.0003, -0.0147], [-0.0265, 0.0095, 0.0147], [0.0161, 0.008, -0.0119], [0.0154, 0.0161, -0.0292], [-0.0187, -0.0126, 0.019], [-0.0098, 0.0196, 0.0067], [-0.0088, -0.017, -0.008], [0.0013, -0.0354, 0.0171], [0.0008, 0.007, 0.0011], [0.0215, -0.0122, -0.017], [-0.0107, -0.0471, -0.0255], [-0.0041, 0.0292, 0.0166], [-0.0036, 0.0037, 0.0032], [-0.0033, -0.0018, 0.0035], [0.014, -0.0176, -0.01], [-0.0084, 0.0047, 0.0055], [0.0023, -0.0022, 0.0111], [0.0045, -0.0024, -0.0034], [0.0041, -0.0209, 0.009], [0.0007, 0.0111, -0.005], [0.0008, 0.0214, -0.0053], [0.002, -0.0033, 0.0076], [-0.003, 0.0042, -0.0124], [-0.0053, 0.0178, -0.0109], [0.0125, 0.0129, 0.0313], [-0.0086, 0.007, 0.0068]]}

C=C[C@H](N/C=C/N)c1ccccc1

Energy above the relaxed shape: 0.1896 hartree

{"atoms": ["C", "C", "C", "N", "C", "C", "N", "C", "C", "C", "C", "C", "C", "H", "H", "H", "H", "H", "H", "H", "H", "H", "H", "H", "H", "H", "H"],
 "positions": [[4.829, 4.245, 1.862], [3.823, 2.734, 0.035], [2.082, 0.671, 0.643], [3.112, -1.467, -0.73], [2.101, -3.9, 0.335], [0.083, -4.77, 1.707], [-0.677, -6.9, 2.656], [-0.561, 1.339, -0.536], [-2.273, 2.654, 1.045], [-4.829, 3.357, 0.159], [-5.337, 2.546, -2.148], [-3.773, 1.071, -3.812], [-1.56, 0.407, -2.829], [6.255, 5.793, 1.349], [4.912, 3.579, 3.614], [3.876, 3.17, -2.104], [1.945, 0.427, 2.688], [5.127, -1.479, -0.362], [3.315, -5.622, -0.505], [-1.05, -3.016, 2.188], [-2.543, -7.052, 2.327], [0.629, -7.987, 2.005], [-1.604, 3.137, 2.741], [-5.743, 4.012, 1.309], [-7.314, 2.942, -3.092], [-4.236, 0.473, -5.673], [0.159, -0.665, -3.945]],
 "forces": [[0.0347, 0.023, -0.1075], [0.003, 0.0548, -0.0144], [-0.0196, 0.0037, -0.0361], [0.0121, -0.0472, 0.046], [0.0434, -0.0823, -0.0362], [0.0198, 0.2046, -0.033], [-0.0226, -0.0227, 0.0305], [-0.0378, 0.0024, 0.0458], [-0.0271, -0.0176, -0.092], [0.2614, -0.1488, -0.1596], [-0.0826, -0.0111, -0.1007], [-0.0251, 0.0249, 0.0333], [0.1313, -0.0322, -0.0184], [-0.0285, -0.0225, 0.008], [-0.0058, -0.02, 0.0772], [0.0052, -0.0037, 0.0389], [-0.0039, -0.0037, 0.0001], [-0.0454, -0.0046, -0.008], [-0.0191, 0.0394, 0.0178], [-0.0008, -0.0237, 0.0029], [0.0026, -0.0238, -0.0013], [0.0112, -0.067, -0.0118], [0.0179, 0.0234, 0.069], [-0.194, 0.1375, 0.2114], [0.037, -0.0035, 0.0256], [-0.0128, 0.0004, -0.0081], [-0.0543, 0.0201, 0.0207]]}

FC(F)(F)CO[SiH2][SiH3]

Energy above the relaxed shape: 0.0099 hartree

{"atoms": ["F", "C", "F", "F", "C", "O", "Si", "Si", "H", "H", "H", "H", "H", "H", "H"],
 "positions": [[4.667, -2.549, -2.077], [3.056, -1.159, -3.417], [4.23, -0.433, -5.534], [0.934, -2.804, -4.146], [2.147, 1.136, -1.975], [0.99, 0.439, 0.294], [-2.039, -0.255, 0.633], [-3.025, 0.512, 4.845], [3.792, 2.299, -1.562], [0.874, 2.18, -3.222], [-3.5, 1.379, -1.112], [-2.562, -2.911, -0.052], [-2.651, 3.211, 5.45], [-5.698, -0.161, 5.298], [-1.407, -1.034, 6.509]],
 "forces": [[-0.0119, 0.0009, -0.0071], [-0.0238, -0.0282, -0.0143], [-0.0097, -0.0071, 0.0058], [0.0518, 0.0402, 0.0176], [-0.0089, -0.0057, -0.0002], [0.0025, 0.0015, -0.0009], [-0.0017, -0.0017, -0.001], [0.0002, 0.0006, 0.0], [0.001, -0.0011, -0.0008], [0.0003, 0.0001, 0.0001], [0.0001, 0.0001, 0.0002], [0.0001, 0.0007, 0.0004], [-0.0001, -0.0003, 0.0001], [-0.0001, 0.0, 0.0], [0.0001, -0.0001, 0.0001]]}